Calculated positions (Å) and forces (eV/Å, ±0.009), distorted molecules. Atoms in the order of the SMILES, hydrogens last

C#C[C@H]1CCC=C[C@@H]1c1cccs1

Energy above the relaxed shape: 0.49 eV

atom x y z Fx Fy Fz
C1 -2.85 -2.49 0.37 2.13 1.76 0.42
C2 -1.90 -1.71 0.56 -3.53 -2.79 -0.82
C3 -0.82 -0.80 0.73 0.44 1.58 2.31
C4 0.52 -1.48 0.72 -0.65 -2.95 -0.11
C5 0.73 -2.18 -0.62 -1.37 1.50 -1.04
C6 0.35 -1.25 -1.80 0.36 -0.77 0.41
C7 -0.34 -0.12 -1.65 0.19 -1.11 2.40
C8 -0.86 0.35 -0.26 0.84 0.29 -2.56
C9 -0.07 1.57 0.13 -1.03 -0.60 1.06
C10 1.22 1.90 -0.09 1.43 -0.23 -1.35
C11 1.66 3.09 0.55 -0.28 -0.06 0.58
C12 0.68 3.61 1.35 0.06 -0.82 -0.75
S13 -0.75 2.67 1.25 -0.31 0.54 0.36
H14 -3.68 -3.15 0.23 0.32 0.22 0.06
H15 -0.95 -0.33 1.75 0.07 -0.49 -0.85
H16 0.57 -2.30 1.49 -0.12 1.00 -0.36
H17 1.28 -0.80 0.89 1.41 1.40 0.41
H18 1.74 -2.47 -0.77 1.12 -0.46 0.02
H19 0.10 -3.07 -0.66 0.00 -0.20 -0.10
H20 0.68 -1.56 -2.80 -0.13 0.13 0.34
H21 -0.54 0.50 -2.46 -0.40 1.07 -1.36
H22 -1.88 0.65 -0.44 -0.48 0.08 0.26
H23 1.82 1.32 -0.79 -0.02 0.15 0.24
H24 2.65 3.50 0.50 0.03 0.00 -0.17
H25 0.74 4.47 1.94 -0.09 0.78 0.60

Bond to hydrogen, length, relaxed length, force on H away from its neighbour:
C1–H14 1.07 1.06 -0.39
C3–H15 1.13 1.09 -0.98
C4–H16 1.13 1.09 -0.98
C4–H17 1.03 1.09 2.02
C5–H18 1.06 1.09 1.19
C5–H19 1.09 1.09 0.17
C6–H20 1.10 1.09 -0.39
C7–H21 1.04 1.08 1.77
C8–H22 1.08 1.09 0.43
C10–H23 1.09 1.08 -0.25
C11–H24 1.07 1.07 0.04
C12–H25 1.04 1.08 0.98

CC(=O)N/C=C(\C)CCl

Energy above the relaxed shape: 1.21 eV

atom x y z Fx Fy Fz
C1 2.68 -0.68 -1.90 0.39 -3.86 -4.39
C2 2.10 0.09 -0.86 -1.22 1.72 2.85
O3 2.77 0.91 -0.23 -1.20 -0.73 -0.48
N4 0.74 -0.24 -0.52 3.60 0.28 -1.54
C5 0.09 0.43 0.44 1.21 2.58 1.66
C6 -1.16 0.21 0.83 0.11 1.03 1.09
C7 -2.11 -0.77 0.29 -0.31 0.29 -3.19
C8 -1.66 1.04 1.93 0.24 0.62 2.19
Cl9 -2.99 2.11 1.46 -0.67 0.44 -0.38
H10 1.92 -1.11 -2.70 0.98 0.67 1.90
H11 3.32 -0.11 -2.61 0.03 -0.16 1.17
H12 3.23 -1.62 -1.50 -0.73 1.80 -0.61
H13 0.33 -0.88 -1.14 -0.68 -0.63 -0.43
H14 0.78 1.29 0.88 -1.75 -1.98 -0.75
H15 -2.90 -0.18 -0.40 1.19 -1.50 2.00
H16 -2.52 -1.42 1.08 -0.30 0.27 -0.54
H17 -1.54 -1.36 -0.48 -0.83 0.01 0.91
H18 -2.07 0.46 2.77 -0.04 -0.18 -0.47
H19 -0.95 1.73 2.46 -0.02 -0.67 -0.98

Bond to hydrogen, length, relaxed length, force on H away from its neighbour:
C1–H10 1.18 1.09 -2.16
C1–H11 1.11 1.09 -0.81
C1–H12 1.16 1.09 -2.01
N4–H13 0.98 1.00 0.97
C5–H14 1.19 1.08 -2.73
C7–H15 1.20 1.09 -2.66
C7–H16 1.10 1.09 -0.43
C7–H17 1.13 1.08 -1.05
C8–H18 1.10 1.09 -0.25
C8–H19 1.12 1.09 -0.89